Reaction thermochemistry, calculated (isolated molecules, 298.15 K, ±0.5 to 1 kcal/mol)

| reaction | type | heat of reaction (kcal/mol) | ΔG (kcal/mol) |
| --- | --- | --- | --- |
| CC(C)(C)C1CCC(C#N)C(C=O)C1 + CN -> CN=CC1CC(C(C)(C)C)CCC1C#N + O | imine formation with methylamine | -5.7 | -4.2 |
| CC(C)(C)C1CCC(C#N)C(C=O)C1 + ClCl -> CC(C)(C)C1(Cl)CCC(C#N)C(C=O)C1 + Cl | chlorination of a saturated carbon | -31.7 | -30.3 |
| CC(C)(C)C1CCC(C#N)C(C=O)C1 + CO -> COC(O)C1CC(C(C)(C)C)CCC1C#N | addition of methanol to the carbonyl group | -13.2 | -0.5 |
| CC(C)(C)C1CCC(C#N)C(C=O)C1 + NO -> CC(C)(C)C1CCC(C#N)C(C=NO)C1 + O | oxime formation | -12.3 | -11.1 |
| CC(C)(C)C1CCC(C#N)C(C=O)C1 + O -> CC(C)(C)C1CCC(C(N)=O)C(C=O)C1 | addition of water to the C≡N bond | -18.5 | -7.0 |
| CC(C)(C)C1CCC(C#N)C(C=O)C1 + C#N -> CC(C)(C)C1CCC(C#N)C(C(O)C#N)C1 | addition of hydrogen cyanide to the carbonyl group | -13.8 | -2.9 |
| CC(C)(C)C1CCC(C#N)C(C=O)C1 + [H][H] -> CC(C)(C)C1CCC(C#N)C(CO)C1 | hydrogenation of the C=O bond | -18.1 | -9.7 |
| CC(C)(C)C1CCC(C#N)C(C=O)C1 + ClCl -> CC(C)(C)C1CCC(Cl)(C#N)C(C=O)C1 + Cl | chlorination of a saturated carbon | -25.5 | -25.2 |
| COCNS(=O)(=O)CCc1ccccc1 + ClCl -> O=S(=O)(CCc1ccccc1)NCOCCl + Cl | chlorination of a saturated carbon | -31.9 | -30.7 |
| COCNS(=O)(=O)CCc1ccccc1 + ClCl -> COCNS(=O)(=O)C(Cl)Cc1ccccc1 + Cl | chlorination of a saturated carbon | -25.6 | -25.2 |
| COCNS(=O)(=O)CCc1ccccc1 + ClCl -> COCNS(=O)(=O)CCc1cccc(Cl)c1 + Cl | chlorination of the aromatic ring | -28.9 | -28.5 |
| COCNS(=O)(=O)CCc1ccccc1 + ClCl -> COCNS(=O)(=O)CCc1ccccc1Cl + Cl | chlorination of the aromatic ring | -28.7 | -28.3 |
| COCNS(=O)(=O)CCc1ccccc1 + O[N+](=O)[O-] -> COCNS(=O)(=O)CCc1cccc([N+](=O)[O-])c1 + O | nitration of the aromatic ring with nitric acid | -31.1 | -29.5 |
| COCNS(=O)(=O)CCc1ccccc1 + C -> CCc1ccccc1 + COCNS(C)(=O)=O | exchange of groups with methane | 4.7 | 1.2 |
| COCNS(=O)(=O)CCc1ccccc1 + C -> CCS(=O)(=O)NCOC + Cc1ccccc1 | exchange of groups with methane | 3.5 | -0.4 |
| COCNS(=O)(=O)CCc1ccccc1 + O[N+](=O)[O-] -> COCNS(=O)(=O)CCc1ccc([N+](=O)[O-])cc1 + O | nitration of the aromatic ring with nitric acid | -28.1 | -26.6 |
| CP(C)C1(F)CSC(N)(Cl)C1 + OO -> CP(C)C1(F)CS(=O)C(N)(Cl)C1 + O | oxidation of the sulfur atom with hydrogen peroxide | -52.1 | -50.7 |
| CP(C)C1(F)CSC(N)(Cl)C1 + ClCl -> CP(CCl)C1(F)CSC(N)(Cl)C1 + Cl | chlorination of a saturated carbon | -24.7 | -24.0 |
| CP(C)C1(F)CSC(N)(Cl)C1 + O -> CP(C)C1(F)CSC(N)(O)C1 + Cl | exchange of chlorine for hydroxyl | -1.3 | -0.8 |
| CP(C)C1(F)CSC(N)(Cl)C1 -> CP(C)C1(F)C=C(N)SC1 + Cl | loss of hydrogen chloride | 8.8 | -2.7 |
| CP(C)C1(F)CSC(N)(Cl)C1 + ClCl -> CP(C)C1(F)CC(N)(Cl)SC1Cl + Cl | chlorination of a saturated carbon | -25.3 | -24.6 |
| O=Cc1cccc(NC(=O)c2ccccc2)c1 + C#N -> N#CC(O)c1cccc(NC(=O)c2ccccc2)c1 | addition of hydrogen cyanide to the carbonyl group | -8.9 | 2.2 |
| O=Cc1cccc(NC(=O)c2ccccc2)c1 + O[N+](=O)[O-] -> O=Cc1cccc(NC(=O)c2ccccc2)c1[N+](=O)[O-] + O | nitration of the aromatic ring with nitric acid | -24.1 | -22.1 |
| O=Cc1cccc(NC(=O)c2ccccc2)c1 + C -> Cc1ccccc1 + O=CNc1cccc(C=O)c1 | exchange of groups with methane | 8.6 | 5.3 |
| O=Cc1cccc(NC(=O)c2ccccc2)c1 + O[N+](=O)[O-] -> O=Cc1cc(NC(=O)c2ccccc2)cc([N+](=O)[O-])c1 + O | nitration of the aromatic ring with nitric acid | -28.5 | -27.0 |
| O=Cc1cccc(NC(=O)c2ccccc2)c1 + ClCl -> O=Cc1cccc(NC(=O)c2ccccc2Cl)c1 + Cl | chlorination of the aromatic ring | -27.0 | -26.1 |
| O=Cc1cccc(NC(=O)c2ccccc2)c1 + ClCl -> O=Cc1cc(Cl)cc(NC(=O)c2ccccc2)c1 + Cl | chlorination of the aromatic ring | -28.6 | -27.9 |
| O=Cc1cccc(NC(=O)c2ccccc2)c1 + NO -> O=C(Nc1cccc(C=NO)c1)c1ccccc1 + O | oxime formation | -12.3 | -11.0 |
| O=Cc1cccc(NC(=O)c2ccccc2)c1 + O -> O=C(Nc1cccc(C(O)O)c1)c1ccccc1 | hydration of the carbonyl group | -3.3 | 8.1 |
| C=CC(=C)c1ccc([N+](=O)[O-])cc1 + ClCl -> C=CC(=C)c1ccc([N+](=O)[O-])cc1Cl + Cl | chlorination of the aromatic ring | -27.8 | -27.1 |
| C=CC(=C)c1ccc([N+](=O)[O-])cc1 + Br -> C=C(CCBr)c1ccc([N+](=O)[O-])cc1 | addition of hydrogen bromide to the C=C bond | -14.9 | -3.6 |
| C=CC(=C)c1ccc([N+](=O)[O-])cc1 + O -> C=CC(CO)c1ccc([N+](=O)[O-])cc1 | addition of water to the C=C bond | -3.6 | 7.6 |
| C=CC(=C)c1ccc([N+](=O)[O-])cc1 + C=CC=C -> C=CC1(c2ccc([N+](=O)[O-])cc2)CC=CCC1 | Diels-Alder reaction with 1,3-butadiene | -34.8 | -19.2 |
| C=CC(=C)c1ccc([N+](=O)[O-])cc1 + 3 [H][H] -> C=CC(=C)c1ccc(N)cc1 + 2 O | reduction of the nitro group with hydrogen | -109.0 | -105.7 |
| C=CC(=C)c1ccc([N+](=O)[O-])cc1 + BrBr -> C=C(c1ccc([N+](=O)[O-])cc1)C(Br)CBr | addition of bromine to the C=C bond | -25.7 | -13.7 |
| C=CC(=C)c1ccc([N+](=O)[O-])cc1 + O[N+](=O)[O-] -> C=CC(=C)c1ccc([N+](=O)[O-])c([N+](=O)[O-])c1 + O | nitration of the aromatic ring with nitric acid | -19.9 | -18.0 |
| C=CC(=C)c1ccc([N+](=O)[O-])cc1 + O[N+](=O)[O-] -> C=CC(=C)c1ccc([N+](=O)[O-])cc1[N+](=O)[O-] + O | nitration of the aromatic ring with nitric acid | -25.1 | -23.2 |
| O=C(O)c1ccnc([N+](=O)[O-])n1 -> O=[N+]([O-])c1ncccn1 + O=C=O | loss of carbon dioxide | -6.4 | -16.9 |
| O=C(O)c1ccnc([N+](=O)[O-])n1 + ClCl -> O=C(O)c1cc(Cl)nc([N+](=O)[O-])n1 + Cl | chlorination of the aromatic ring | -28.5 | -28.0 |
| O=C(O)c1ccnc([N+](=O)[O-])n1 + 3 [H][H] -> Nc1nccc(C(=O)O)n1 + 2 O | reduction of the nitro group with hydrogen | -128.8 | -125.6 |
| O=C(O)c1ccnc([N+](=O)[O-])n1 + O[N+](=O)[O-] -> O=C(O)c1cc([N+](=O)[O-])nc([N+](=O)[O-])n1 + O | nitration of the aromatic ring with nitric acid | -21.1 | -19.8 |
| O=C(O)c1ccnc([N+](=O)[O-])n1 + ClCl -> O=C(O)c1nc([N+](=O)[O-])ncc1Cl + Cl | chlorination of the aromatic ring | -22.1 | -21.7 |
| O=C(O)c1ccnc([N+](=O)[O-])n1 + O[N+](=O)[O-] -> O=C(O)c1nc([N+](=O)[O-])ncc1[N+](=O)[O-] + O | nitration of the aromatic ring with nitric acid | -15.4 | -14.5 |
| O=C(O)c1ccnc([N+](=O)[O-])n1 + CO -> COC(=O)c1ccnc([N+](=O)[O-])n1 + O | esterification with methanol | -3.4 | -2.5 |
| COC(=O)c1cccc(NC(=O)CC#N)c1 + ClCl -> COC(=O)c1cccc(NC(=O)C(Cl)C#N)c1 + Cl | chlorination of a saturated carbon | -19.9 | -19.0 |
| COC(=O)c1cccc(NC(=O)CC#N)c1 + ClCl -> COC(=O)c1cccc(NC(=O)CC#N)c1Cl + Cl | chlorination of the aromatic ring | -24.1 | -23.1 |
| COC(=O)c1cccc(NC(=O)CC#N)c1 + C -> COC=O + Cc1cccc(NC(=O)CC#N)c1 | exchange of groups with methane | 9.4 | 6.4 |
| COC(=O)c1cccc(NC(=O)CC#N)c1 + O[N+](=O)[O-] -> COC(=O)c1ccc([N+](=O)[O-])c(NC(=O)CC#N)c1 + O | nitration of the aromatic ring with nitric acid | -26.6 | -24.8 |
| COC(=O)c1cccc(NC(=O)CC#N)c1 + ClCl -> COC(=O)c1cc(NC(=O)CC#N)ccc1Cl + Cl | chlorination of the aromatic ring | -23.0 | -22.5 |
| COC(=O)c1cccc(NC(=O)CC#N)c1 + O -> CO + N#CCC(=O)Nc1cccc(C(=O)O)c1 | hydrolysis of the C(=O)-O bond | 5.1 | 3.8 |
| COC(=O)c1cccc(NC(=O)CC#N)c1 + O -> COC(=O)c1cccc(NC(=O)CC(N)=O)c1 | addition of water to the C≡N bond | -21.1 | -9.5 |
| COC(=O)c1cccc(NC(=O)CC#N)c1 + C -> CC#N + COC(=O)c1cccc(NC(C)=O)c1 | exchange of groups with methane | -0.4 | -2.4 |
| C=Cc1cc(C(=C)C)[nH]n1 + O -> C=C(C)c1cc(CCO)n[nH]1 | addition of water to the C=C bond | -8.1 | 3.7 |
| C=Cc1cc(C(=C)C)[nH]n1 + BrBr -> C=C(C)c1cc(C(Br)CBr)n[nH]1 | addition of bromine to the C=C bond | -25.6 | -14.0 |
| C=Cc1cc(C(=C)C)[nH]n1 + C=CC=C -> C=C(C)c1cc(C2CC=CCC2)n[nH]1 | Diels-Alder reaction with 1,3-butadiene | -37.3 | -22.6 |
| C=Cc1cc(C(=C)C)[nH]n1 + O -> C=C(C)c1cc(C(C)O)n[nH]1 | addition of water to the C=C bond | -9.3 | 2.0 |
| C=Cc1cc(C(=C)C)[nH]n1 + BrBr -> C=Cc1cc(C(C)(Br)CBr)[nH]n1 | addition of bromine to the C=C bond | -24.1 | -12.2 |
| C=Cc1cc(C(=C)C)[nH]n1 + O[N+](=O)[O-] -> C=Cc1n[nH]c(C(=C)C)c1[N+](=O)[O-] + O | nitration of the aromatic ring with nitric acid | -24.9 | -23.4 |
| C=Cc1cc(C(=C)C)[nH]n1 + Br -> C=C(C)c1cc(CCBr)n[nH]1 | addition of hydrogen bromide to the C=C bond | -14.6 | -4.3 |
| C=Cc1cc(C(=C)C)[nH]n1 + ClCl -> C=Cc1n[nH]c(C(=C)C)c1Cl + Cl | chlorination of the aromatic ring | -24.9 | -24.4 |
| COc1cccc(NC(=O)CC2CC2)c1 + ClCl -> COc1cc(NC(=O)CC2CC2)ccc1Cl + Cl | chlorination of the aromatic ring | -26.2 | -25.7 |
| COc1cccc(NC(=O)CC2CC2)c1 + C -> CC1CC1 + COc1cccc(NC(C)=O)c1 | exchange of groups with methane | 3.7 | 0.6 |
| COc1cccc(NC(=O)CC2CC2)c1 + ClCl -> O=C(CC1CC1)Nc1cccc(OCCl)c1 + Cl | chlorination of a saturated carbon | -28.1 | -27.0 |
| COc1cccc(NC(=O)CC2CC2)c1 + [H][H] -> CCCCC(=O)Nc1cccc(OC)c1 | opening of the three-membered ring with hydrogen | -35.8 | -28.0 |
| COc1cccc(NC(=O)CC2CC2)c1 + [H][H] -> COc1cccc(NC(=O)CC(C)C)c1 | opening of the three-membered ring with hydrogen | -37.6 | -29.6 |
| COc1cccc(NC(=O)CC2CC2)c1 + C -> CCC1CC1 + COc1cccc(NC=O)c1 | exchange of groups with methane | 9.4 | 6.9 |
| COc1cccc(NC(=O)CC2CC2)c1 + O[N+](=O)[O-] -> COc1ccc([N+](=O)[O-])c(NC(=O)CC2CC2)c1 + O | nitration of the aromatic ring with nitric acid | -31.5 | -29.6 |
| COc1cccc(NC(=O)CC2CC2)c1 + ClCl -> COc1cccc(NC(=O)CC2CC2)c1Cl + Cl | chlorination of the aromatic ring | -26.7 | -26.0 |
| O=CC(F)(F)F + C -> CC=O + FC(F)F | exchange of groups with methane | -3.5 | -4.8 |
| O=CC(F)(F)F + CN -> CN=CC(F)(F)F + O | imine formation with methylamine | -9.4 | -8.0 |
| O=CC(F)(F)F + O -> OC(O)C(F)(F)F | hydration of the carbonyl group | -13.2 | -1.5 |
| O=CC(F)(F)F + NO -> ON=CC(F)(F)F + O | oxime formation | -16.3 | -14.7 |
| O=CC(F)(F)F + OO -> O=C(O)C(F)(F)F + O | oxidation of the C(=O)-H group with hydrogen peroxide | -85.6 | -84.0 |
| O=CC(F)(F)F + CO -> COC(O)C(F)(F)F | addition of methanol to the carbonyl group | -18.1 | -5.1 |
| O=CC(F)(F)F + C#N -> N#CC(O)C(F)(F)F | addition of hydrogen cyanide to the carbonyl group | -16.7 | -5.4 |
| O=CC(F)(F)F + C -> C=O + CC(F)(F)F | exchange of groups with methane | -3.4 | -3.5 |
| FC1NC1Cc1ccccc1 + ClCl -> FC1NC1Cc1ccccc1Cl + Cl | chlorination of the aromatic ring | -30.1 | -29.3 |
| FC1NC1Cc1ccccc1 + ClCl -> FC1(Cl)NC1Cc1ccccc1 + Cl | chlorination of a saturated carbon | -29.1 | -28.5 |
| FC1NC1Cc1ccccc1 + ClCl -> FC1NC1C(Cl)c1ccccc1 + Cl | chlorination of a saturated carbon | -28.6 | -28.0 |
| FC1NC1Cc1ccccc1 + O[N+](=O)[O-] -> O=[N+]([O-])c1cccc(CC2NC2F)c1 + O | nitration of the aromatic ring with nitric acid | -30.9 | -29.4 |
| FC1NC1Cc1ccccc1 + C -> CC1NC1F + Cc1ccccc1 | exchange of groups with methane | 3.1 | 0.2 |
| FC1NC1Cc1ccccc1 + O[N+](=O)[O-] -> O=[N+]([O-])c1ccccc1CC1NC1F + O | nitration of the aromatic ring with nitric acid | -29.2 | -27.4 |
| FC1NC1Cc1ccccc1 + ClCl -> FC1NC1Cc1cccc(Cl)c1 + Cl | chlorination of the aromatic ring | -29.6 | -29.0 |
| COC(=O)c1cccc(OP(=O)(O)O)c1 + O -> COC(=O)c1cccc(O)c1 + O=P(O)(O)O | hydrolysis of the phosphate | -1.5 | -2.7 |
| COC(=O)c1cccc(OP(=O)(O)O)c1 + ClCl -> COC(=O)c1cc(OP(=O)(O)O)ccc1Cl + Cl | chlorination of the aromatic ring | -23.5 | -22.8 |
| COC(=O)c1cccc(OP(=O)(O)O)c1 + ClCl -> O=C(OCCl)c1cccc(OP(=O)(O)O)c1 + Cl | chlorination of a saturated carbon | -26.6 | -25.9 |
| COC(=O)c1cccc(OP(=O)(O)O)c1 + ClCl -> COC(=O)c1ccc(Cl)c(OP(=O)(O)O)c1 + Cl | chlorination of the aromatic ring | -27.1 | -26.5 |
| COC(=O)c1cccc(OP(=O)(O)O)c1 + O -> CO + O=C(O)c1cccc(OP(=O)(O)O)c1 | hydrolysis of the C(=O)-O bond | 5.1 | 3.9 |
| COC(=O)c1cccc(OP(=O)(O)O)c1 + C -> COC=O + Cc1cccc(OP(=O)(O)O)c1 | exchange of groups with methane | 9.3 | 6.1 |
| COC(=O)c1cccc(OP(=O)(O)O)c1 + O[N+](=O)[O-] -> COC(=O)c1cc(OP(=O)(O)O)cc([N+](=O)[O-])c1 + O | nitration of the aromatic ring with nitric acid | -27.9 | -26.3 |
| COC(=O)c1cccc(OP(=O)(O)O)c1 + O[N+](=O)[O-] -> COC(=O)c1cc(OP(=O)(O)O)ccc1[N+](=O)[O-] + O | nitration of the aromatic ring with nitric acid | -22.9 | -21.3 |